Electron affinities of radicals (calculated, gas phase, 298.15 K, machine-learned potential, ±0.5 kcal/mol)

radical,anion,electron affinity (kcal/mol)
COCC=CC(=O)[CH]O,COCC=CC(=O)[CH-]O,41.5
COCC=CC(=O)C[O],COCC=CC(=O)C[O-],57.0
COCC=CC(=O)[CH]S,COCC=CC(=O)[CH-]S,44.2
COCC=CC(=O)C[S],COCC=CC(=O)C[S-],58.9
COCC=CC(=O)[CH]c1ccccc1,COCC=CC(=O)[CH-]c1ccccc1,52.7
[CH2]S(=O)(=O)CC(=O)C=CCC#N,[CH2-]S(=O)(=O)CC(=O)C=CCC#N,63.6
CS(=O)(=O)[CH]C(=O)C=CCC#N,CS(=O)(=O)[CH-]C(=O)C=CCC#N,82.3
CS(=O)(=O)CC(=O)C=C[CH]C#N,CS(=O)(=O)CC(=O)C=C[CH-]C#N,72.8
[CH2]S(=O)(=O)CC(=O)C=CCC(F)(F)F,[CH2-]S(=O)(=O)CC(=O)C=CCC(F)(F)F,62.5
CS(=O)(=O)[CH]C(=O)C=CCC(F)(F)F,CS(=O)(=O)[CH-]C(=O)C=CCC(F)(F)F,80.7
[CH2]S(=O)(=O)CC(=O)C=CCC1CC1,[CH2-]S(=O)(=O)CC(=O)C=CCC1CC1,57.3
CS(=O)(=O)[CH]C(=O)C=CCC1CC1,CS(=O)(=O)[CH-]C(=O)C=CCC1CC1,74.1
[CH2]S(=O)(=O)CC(=O)C=CCC=O,[CH2-]S(=O)(=O)CC(=O)C=CCC=O,61.6
CS(=O)(=O)[CH]C(=O)C=CCC=O,CS(=O)(=O)[CH-]C(=O)C=CCC=O,79.9
CS(=O)(=O)CC(=O)C=C[CH]C=O,CS(=O)(=O)CC(=O)C=C[CH-]C=O,75.8
CS(=O)(=O)[CH]C(=O)C=CCCN,CS(=O)(=O)[CH-]C(=O)C=CCCN,75.0
[CH2]S(=O)(=O)CC(=O)C=CCF,[CH2-]S(=O)(=O)CC(=O)C=CCF,59.9
CS(=O)(=O)[CH]C(=O)C=CCF,CS(=O)(=O)[CH-]C(=O)C=CCF,78.3
[CH2]S(=O)(=O)CC(=O)C=CCN,[CH2-]S(=O)(=O)CC(=O)C=CCN,58.4
CS(=O)(=O)[CH]C(=O)C=CCN,CS(=O)(=O)[CH-]C(=O)C=CCN,74.5
[CH2]S(=O)(=O)CC(=O)C=CCO,[CH2-]S(=O)(=O)CC(=O)C=CCO,62.6
CS(=O)(=O)[CH]C(=O)C=CCO,CS(=O)(=O)[CH-]C(=O)C=CCO,83.0
CS(=O)(=O)CC(=O)C=CC[O],CS(=O)(=O)CC(=O)C=CC[O-],61.3